Conformers (computed, isolated molecules, atoms numbered as in the SMILES, hydrogens last, from a machine-learned potential, ±0.4 kJ/mol)

C=CCC[SiH2]CF:

conformer,shape,energy above the lowest (kJ/mol)
1,C1-C2-C3-C4 123°; C2-C3-C4-Si5 -59°; C3-C4-Si5-C6 -46°; C4-Si5-C6-F7 -51°,0.00
2,C1-C2-C3-C4 125°; C2-C3-C4-Si5 -62°; C3-C4-Si5-C6 75°; C4-Si5-C6-F7 49°,0.51
3,C1-C2-C3-C4 -1°; C2-C3-C4-Si5 -178°; C3-C4-Si5-C6 -60°; C4-Si5-C6-F7 -54°,1.03
4,C1-C2-C3-C4 118°; C2-C3-C4-Si5 177°; C3-C4-Si5-C6 64°; C4-Si5-C6-F7 -61°,1.37
5,C1-C2-C3-C4 0°; C2-C3-C4-Si5 -180°; C3-C4-Si5-C6 -180°; C4-Si5-C6-F7 -57°,1.56

CCN1CC[C@@H]2C[C@@H](C(=O)c3ccccc3)OC[C@@H]21:

conformer,shape,energy above the lowest (kJ/mol)
1,C1-C2-N3-C4 167°; C7-C8-C9-O10 -2°; C8-C9-C11-C12 -175°; C5 on C6 axial; C9 on C8 equatorial; N3 on C19 equatorial,0.00
2,C1-C2-N3-C4 65°; C7-C8-C9-O10 -1°; C8-C9-C11-C12 -176°; C5 on C6 axial; C9 on C8 equatorial; N3 on C19 equatorial,0.97
3,C1-C2-N3-C4 167°; C7-C8-C9-O10 -94°; C8-C9-C11-C12 -4°; C5 on C6 axial; C9 on C8 equatorial; N3 on C19 equatorial,2.27
4,C1-C2-N3-C4 -66°; C7-C8-C9-O10 -2°; C8-C9-C11-C12 6°; C5 on C6 axial; C9 on C8 equatorial; N3 on C19 equatorial,6.22

CCN1CC[C@@H]2C[C@H](C(=O)c3ccccc3)OC[C@@H]21:

conformer,shape,energy above the lowest (kJ/mol)
1,C1-C2-N3-C4 66°; C7-C8-C9-O10 -6°; C8-C9-C11-C12 180°,0.00
2,C1-C2-N3-C4 66°; C7-C8-C9-O10 -3°; C8-C9-C11-C12 -2°,0.08
3,C1-C2-N3-C4 165°; C7-C8-C9-O10 -10°; C8-C9-C11-C12 5°,5.13
4,C1-C2-N3-C4 172°; C7-C8-C9-O10 -3°; C8-C9-C11-C12 0°,5.14
5,C1-C2-N3-C4 63°; C7-C8-C9-O10 6°; C8-C9-C11-C12 172°,6.23

CO[C@@](O)(CCCl)C1CCC1:

conformer,shape,energy above the lowest (kJ/mol)
1,C1-O2-C3-O4 62°; O2-C3-O4-H15 71°; O2-C3-C5-C6 -46°; C3-C5-C6-Cl7 -69°; O2-C3-C8-C9 -172°,0.00
2,C1-O2-C3-O4 -59°; O2-C3-O4-H15 -68°; O2-C3-C5-C6 54°; C3-C5-C6-Cl7 -175°; O2-C3-C8-C9 -45°,4.27
3,C1-O2-C3-O4 -62°; O2-C3-O4-H15 -66°; O2-C3-C5-C6 175°; C3-C5-C6-Cl7 174°; O2-C3-C8-C9 49°,8.11
4,C1-O2-C3-O4 -62°; O2-C3-O4-H15 -58°; O2-C3-C5-C6 -179°; C3-C5-C6-Cl7 176°; O2-C3-C8-C9 59°,8.64
5,C1-O2-C3-O4 -64°; O2-C3-O4-H15 -58°; O2-C3-C5-C6 -94°; C3-C5-C6-Cl7 176°; O2-C3-C8-C9 170°,11.72

O=C(N[C@@H]1CNCO1)n1ccnn1:

conformer,shape,energy above the lowest (kJ/mol)
1,O1-C2-N3-C4 -10°; C2-N3-C4-C5 60°; O1-C2-N9-C10 -2°,0.00
2,O1-C2-N3-C4 6°; C2-N3-C4-C5 -67°; O1-C2-N9-C10 1°,0.20
3,O1-C2-N3-C4 9°; C2-N3-C4-C5 -150°; O1-C2-N9-C10 0°,7.57
4,O1-C2-N3-C4 -166°; C2-N3-C4-C5 -90°; O1-C2-N9-C10 4°,22.45

CC(=O)[C@@H]1C[C@@H](C(N)=O)CO1:

conformer,shape,energy above the lowest (kJ/mol)
1,C1-C2-C4-C5 148°; C5-C6-C7-N8 71°; C6-C7-N8-H19 7°; hydrogen bond N8-H···O11 2.14 Å,0.00
2,C1-C2-C4-C5 176°; C5-C6-C7-N8 -118°; C6-C7-N8-H19 7°,1.63
3,C1-C2-C4-C5 154°; C5-C6-C7-N8 -119°; C6-C7-N8-H19 7°,1.78
4,C1-C2-C4-C5 -80°; C5-C6-C7-N8 71°; C6-C7-N8-H19 10°; hydrogen bond N8-H···O11 2.12 Å,2.75